Enthalpies of homolysis of C=C=CCC(C)=O, computed (gas phase, 298.15 K, ±0.4 kcal/mol):

bond: radicals formed, enthalpy of homolysis (kcal/mol)
C-H: [CH2]C(=O)CC=C=C + [H] (hydrogen atom), 96.5
C-H: [CH]=C=CCC(C)=O + [H] (hydrogen atom), 89.8
C-H: C=C=[C]CC(C)=O + [H] (hydrogen atom), 88.6
C-C: C=C=CC[C]=O + [CH3] (methyl radical), 84.4
C-H: C=C=C[CH]C(C)=O + [H] (hydrogen atom), 81.0
C-C: [CH]=C=C + [CH2]C(C)=O, 73.5
C-C: [CH2]C=C=C + C[C]=O (acetyl radical), 70.3